Relaxed molecules, calculated positions (bohr). Atoms in the order of the SMILES, hydrogens last

atom x y z
C1 -4.246 1.920 1.073
O2 -1.959 2.082 -0.351
C3 -0.336 0.052 -0.062
C4 -1.591 -2.543 -0.312
O5 -3.302 -2.671 -2.322
O6 0.937 0.040 2.240
C7 1.921 2.428 3.007
S8 1.870 0.594 -2.788
C9 4.377 -1.440 -1.767
O10 0.677 -0.703 -4.996
H11 -3.851 1.508 3.052
H12 -5.483 0.485 0.275
H13 -5.126 3.766 0.921
H14 -0.109 -3.978 -0.444
H15 -2.620 -2.898 1.435
H16 -2.350 -2.238 -3.826
H17 3.112 3.266 1.547
H18 3.043 2.060 4.684
H19 0.407 3.745 3.452
H20 3.670 -3.352 -1.512
H21 5.767 -1.401 -3.281
H22 5.195 -0.719 -0.026

Bonds of each atom but hydrogen, with their lengths:
C1: O2 2.699, H11 2.060, H12 2.056, H13 2.051
O2: C1 2.699, C3 2.615
C3: O2 2.615, C4 2.893, O6 2.631, S8 3.548
C4: C3 2.893, O5 2.643, H14 2.067, H15 2.058
O5: C4 2.643, H16 1.832
O6: C3 2.631, C7 2.694
C7: O6 2.694, H17 2.062, H18 2.051, H19 2.055
S8: C3 3.548, C9 3.386, O10 2.825
C9: S8 3.386, H20 2.054, H21 2.056, H22 2.054
O10: S8 2.825

Double bond: S8=O10

SMILES: COC(CO)(OC)[S@@](C)=O

atom x y z
C1 -1.443 -5.725 -2.347
C2 -1.162 -3.702 -0.377
O3 -0.964 -4.231 1.852
C4 -1.180 -1.006 -1.306
C5 -1.379 1.005 0.760
C6 1.038 1.437 2.184
O7 1.695 -0.332 3.892
C8 2.553 3.445 1.886
C9 2.035 5.517 0.080
F10 -0.041 6.882 0.639
F11 1.678 4.703 -2.316
F12 3.970 7.139 0.012
H13 -1.003 -7.558 -1.542
H14 -0.231 -5.337 -3.964
H15 -3.390 -5.728 -3.027
H16 -2.763 -0.822 -2.618
H17 0.519 -0.715 -2.445
H18 -2.834 0.456 2.116
H19 -1.982 2.766 -0.104
H20 0.617 -1.802 3.647
H21 4.266 3.608 2.978

Bonds of each atom but hydrogen, with their lengths:
C1: C2 2.838, H13 2.050, H14 2.058, H15 2.062
C2: C1 2.838, O3 2.299, C4 2.852
O3: C2 2.299
C4: C2 2.852, C5 2.890, H16 2.064, H17 2.066
C5: C4 2.890, C6 2.838, H18 2.063, H19 2.052
C6: C5 2.838, O7 2.545, C8 2.533
O7: C6 2.545, H20 1.839
C8: C6 2.533, C9 2.797, H21 2.038
C9: C8 2.797, F10 2.547, F11 2.556, F12 2.526
F10: C9 2.547
F11: C9 2.556
F12: C9 2.526

Double bonds: C2=O3, C6=C8

C6=C8 E: O7 and C9 on opposite sides

SMILES: CC(=O)CC/C(O)=C\C(F)(F)F